# Isomers, calculated (isolated molecules, 298.15 K)

## C9H14N2O2 (±2 kJ/mol)

isomer: ΔH relative to the lowest isomer listed (kJ/mol)
- CC(=O)c1[nH]ccc1[C@@H](CN)CO: 66.5
- CC(=O)Oc1cc(C(C)(C)C)[nH]n1: 53.6
- NCC(O)(O)Cc1ccc(N)cc1: 0.0
- CC(=O)NC(C)(C)c1c[nH]c(O)c1: 19.4

## C11H20Si (±0.9 kJ/mol)

- C=C(C)/C(=C\[Si](C)(C)C)C1CC1: 1.3
- C=C(C)/C(=C/[Si](C)(C)C)C1CC1: 0.0

## C18H23N3OS (±1.4 kJ/mol)

- CN(c1ccccc1)[C@@H](CC[C@@H]1CCS1)OCc1cnccn1: 3.6
- CN(c1ccccc1)[C@@H](CC[C@H]1CCS1)OCc1cnccn1: 0.0

## C7H4ClFN2 (±2 kJ/mol)

- Fc1ccc2nc(Cl)[nH]c2c1: 7.9
- Fc1nc2ccc(Cl)cc2[nH]1: 0.0

## C6H6O3 (±1.7 kJ/mol)

- c1cc2c(o1)COCO2: 94.7
- O=C=C/C=C/CC(=O)O: 9.9
- C=C/C=C/C(=O)C(=O)O: 0.0
- C#CC[C@@H](C=O)C(=O)O: 86.5
- CC(=O)OC=C=CC=O: 109.2
- C#C[C@@H](O)/C=C/C(=O)O: 127.9
- COc1cc(=O)cco1: 39.1
- O=Cc1cocc1CO: 34.2

## C10H19N (±0.9 kJ/mol)

- C=CC/C=C\N(C)CC(C)C: 14.8
- C=CC/C=C/N(C)CC(C)C: 0.0

## C5H6N2O2 (±0.8 kJ/mol)

- CCC(=O)O/N=C/C#N: 2.3
- CCC(=O)O/N=C\C#N: 0.0

## C9H10F2N2 (±2 kJ/mol)

- Nc1ccc([C@@H]2N[C@@H]2C(F)F)cc1: 9.3
- C[C@@H]1CCc2nnc(F)c(F)c2C1: 13.8
- C/N=C(\Cc1ccncc1)C(F)F: 0.0